Electron affinities of radicals (calculated, isolated molecules, 298.15 K, from a machine-learned potential, ±0.5 kcal/mol)

radical: anion | electron affinity (kcal/mol)
CSC1(N[NH])CC1: CSC1(N[NH-])CC1 | 8.1
CSC1([N]N)CC1: CSC1([N-]N)CC1 | 16.6
CSC1(N[NH])COCSC1P(C)C: CSC1(N[NH-])COCSC1P(C)C | 20.4
CSC1(OC(F)(F)F)C[N]SC1: CSC1(OC(F)(F)F)C[N-]SC1 | 29.6
CSC1(S([NH])(=O)=O)OCCCS1: CSC1(S([NH-])(=O)=O)OCCCS1 | 82.2